# Reaction enthalpies from bond strengths, calculated (isolated molecules, 298.15 K, bond dissociation enthalpies in kJ/mol, from a machine-learned potential, ±2 kJ/mol)

C#CCOC(=O)COS(C)(=O)=O + hydrogen peroxide, OO → CS(=O)(=O)OCO + C#CCOC(=O)O; broken C-C in C#CCOC(=O)COS(C)(=O)=O 385.6, O-O in hydrogen peroxide, OO 209.5; formed C-O in CS(=O)(=O)OCO 424.2, C-O in C#CCOC(=O)O 467.8; ΔH 595.1 - 892.0 = -296.9 kJ/mol